Reaction enthalpies from bond strengths (calculated, gas phase, 298.15 K, bond dissociation enthalpies in kcal/mol, ±0.4 kcal/mol)

CSC1=CC1 + N -> CN + SC1=CC1; broken C-S in CSC1=CC1 67.8, N-H in N 107.2; formed C-N in CN 84.2, S-H in SC1=CC1 79.6; ΔH 175.0 - 163.8 = 11.2 kcal/mol